## Calculated enthalpies of isomers (isolated molecules, 298.15 K, machine-learned potential, ±1.1 kJ/mol)

### C11H16

| isomer | relative enthalpy (kJ/mol) |
| --- | --- |
| C#C/C=C/[C@@H]1C[C@@H]1C(C)(C)C | 17 |
| C#C/C=C\[C@@H]1C[C@@H]1C(C)(C)C | 15 |
| C#C/C=C/[C@@H]1C[C@H]1C(C)(C)C | 9 |
| C#C/C=C\[C@@H]1C[C@H]1C(C)(C)C | 0 |

### C14H14N2O

| isomer | relative enthalpy (kJ/mol) |
| --- | --- |
| OCCc1cccc(/N=C/c2cccnc2)c1 | 0 |
| OCCc1cccc(/N=C\c2cccnc2)c1 | 14 |

### C11H13ClN6O4

| isomer | relative enthalpy (kJ/mol) |
| --- | --- |
| COC(=O)[C@@H]1NC[C@@H](NC(=O)[C@H](Cl)CC#Cc2nn[nH]n2)O1 | 8 |
| COC(=O)[C@@H]1NC[C@H](NC(=O)[C@H](Cl)CC#Cc2nn[nH]n2)O1 | 13 |
| COC(=O)[C@@H]1NC[C@H](NC(=O)[C@@H](Cl)CC#Cc2nn[nH]n2)O1 | 0 |
| COC(=O)[C@@H]1NC[C@@H](NC(=O)[C@@H](Cl)CC#Cc2nn[nH]n2)O1 | 22 |

### C16H16O

| isomer | relative enthalpy (kJ/mol) |
| --- | --- |
| OCCc1ccccc1/C=C/c1ccccc1 | 0 |
| OCCc1ccccc1/C=C\c1ccccc1 | 11 |